Reaction enthalpies from bond strengths, calculated (gas phase, 298.15 K, bond dissociation enthalpies in kcal/mol, ±0.6 kcal/mol)

COC(C)(O)c1ccc(C(F)(F)F)cc1 + hydrogen, [H][H] → CC(O)(O)c1ccc(C(F)(F)F)cc1 + methane, C: ΔH -23.2 kcal/mol
  broken: O-C in COC(C)(O)c1ccc(C(F)(F)F)cc1 85.1, H-H in hydrogen, [H][H] 104.1
  formed: O-H in CC(O)(O)c1ccc(C(F)(F)F)cc1 107.7, C-H in methane, C 104.7

COC(C)(O)c1cccs1 + ammonia, N → 2-aminothiophene, Nc1cccs1 + COC(C)O: ΔH 11.1 kcal/mol
  broken: C-C in COC(C)(O)c1cccs1 105.0, N-H in ammonia, N 107.2
  formed: C-N in 2-aminothiophene, Nc1cccs1 104.7, C-H in COC(C)O 96.4